Proton affinities, computed (gas phase, 298.15 K, ±0.5 kcal/mol)

**N#Cc1cnncc1B(O)O**

| ion formed | atom | proton affinity (kcal/mol) |
| --- | --- | --- |
| N#Cc1cn[nH+]cc1B(O)O | N | 215.7 |
| N#Cc1c[nH+]ncc1B(O)O | N | 213.9 |
| [NH+]#Cc1cnncc1B(O)O | N | 188.7 |
| N#Cc1cnncc1B(O)[OH2+] | O | 173.0 |

**N#Cc1cnncn1**

| ion formed | atom | proton affinity (kcal/mol) |
| --- | --- | --- |
| N#Cc1cn[nH+]cn1 | N | 196.1 |
| N#Cc1c[nH+]ncn1 | N | 192.8 |
| N#Cc1cnnc[nH+]1 | N | 184.0 |
| [NH+]#Cc1cnncn1 | N | 174.8 |

**N#Cc1cnnnc1**

| ion formed | atom | proton affinity (kcal/mol) |
| --- | --- | --- |
| N#Cc1cn[nH+]nc1 | N | 197.7 |
| N#Cc1cnn[nH+]c1 | N | 193.0 |
| [NH+]#Cc1cnnnc1 | N | 172.5 |

**N#Cc1conc1N**

| ion formed | atom | proton affinity (kcal/mol) |
| --- | --- | --- |
| N#Cc1co[nH+]c1N | N | 199.9 |
| N#Cc1conc1[NH3+] | N | 185.9 |
| [NH+]#Cc1conc1N | N | 185.9 |

**N#Cc1csnn1**

| ion formed | atom | proton affinity (kcal/mol) |
| --- | --- | --- |
| N#Cc1csn[nH+]1 | N | 191.8 |
| N#Cc1cs[nH+]n1 | N | 186.3 |
| [NH+]#Cc1csnn1 | N | 182.5 |